Calculated conformers (gas phase, atoms numbered as in the SMILES, hydrogens last, machine-learned potential, ±0.4 kJ/mol):

**CC(C)(C)c1cc2c(cn1)CCCCC2**

conformer	shape	energy above the lowest (kJ/mol)
1	C1-C2-C5-C6 -1°	0.00
2	C1-C2-C5-C6 179°	3.46
3	C1-C2-C5-C6 1°	13.38
4	C1-C2-C5-C6 -179°	17.25

**CC(C)(C)/C=C\C(=O)CCCl**

conformer	shape	energy above the lowest (kJ/mol)
1	C1-C2-C5-C6 179°; C5-C6-C7-O8 1°; C6-C7-C9-C10 -179°; C7-C9-C10-Cl11 180°	0.00
2	C1-C2-C5-C6 -51°; C5-C6-C7-O8 -21°; C6-C7-C9-C10 -161°; C7-C9-C10-Cl11 72°	2.25
3	C1-C2-C5-C6 59°; C5-C6-C7-O8 6°; C6-C7-C9-C10 165°; C7-C9-C10-Cl11 -74°	2.32
4	C1-C2-C5-C6 -166°; C5-C6-C7-O8 -28°; C6-C7-C9-C10 -56°; C7-C9-C10-Cl11 -60°	6.31

**O[C@H](CF)CBr**

conformer	shape	energy above the lowest (kJ/mol)
1	H7-O1-C2-C3 77°; O1-C2-C3-F4 176°; O1-C2-C5-Br6 58°	0.00
2	H7-O1-C2-C3 47°; O1-C2-C3-F4 -58°; O1-C2-C5-Br6 -169°	0.41
3	H7-O1-C2-C3 175°; O1-C2-C3-F4 176°; O1-C2-C5-Br6 -63°	0.71
4	H7-O1-C2-C3 174°; O1-C2-C3-F4 -72°; O1-C2-C5-Br6 -62°	4.03
5	H7-O1-C2-C3 -178°; O1-C2-C3-F4 70°; O1-C2-C5-Br6 -62°	7.52

**O=C[C@]1(Cc2nccs2)CNCN[C@H]1C(F)(F)F**

conformer	shape	energy above the lowest (kJ/mol)
1	O1-C2-C3-C4 64°; C2-C3-C4-C5 59°; C3-C4-C5-N6 -13°; N13-C14-C15-F16 75°; C2 on C3 axial; C4 on C3 equatorial; C15 on C14 axial	0.00
2	O1-C2-C3-C4 -154°; C2-C3-C4-C5 60°; C3-C4-C5-N6 -20°; N13-C14-C15-F16 75°; C2 on C3 axial; C4 on C3 equatorial; C15 on C14 axial	2.51
3	O1-C2-C3-C4 -62°; C2-C3-C4-C5 -59°; C3-C4-C5-N6 21°; N13-C14-C15-F16 79°; C2 on C3 axial; C4 on C3 equatorial; C15 on C14 axial	8.50
4	O1-C2-C3-C4 14°; C2-C3-C4-C5 -176°; C3-C4-C5-N6 71°; N13-C14-C15-F16 58°; C2 on C3 equatorial; C4 on C3 axial; C15 on C14 equatorial; hydrogen bond N11-H···N6 2.07 Å	10.70
5	O1-C2-C3-C4 -139°; C2-C3-C4-C5 61°; C3-C4-C5-N6 -26°; N13-C14-C15-F16 -165°; C2 on C3 axial; C4 on C3 equatorial; C15 on C14 axial	10.72

**O=C[C@]1(Cc2nccs2)CNCN[C@@H]1C(F)(F)F**

conformer	shape	energy above the lowest (kJ/mol)
1	O1-C2-C3-C4 143°; C2-C3-C4-C5 -179°; C3-C4-C5-N6 -63°; N13-C14-C15-F16 -176°; C2 on C3 axial; C4 on C3 equatorial; C15 on C14 equatorial	0.00
2	O1-C2-C3-C4 -2°; C2-C3-C4-C5 -80°; C3-C4-C5-N6 -98°; N13-C14-C15-F16 -180°; C2 on C3 axial; C4 on C3 equatorial; C15 on C14 equatorial	4.82
3	O1-C2-C3-C4 6°; C2-C3-C4-C5 167°; C3-C4-C5-N6 40°; N13-C14-C15-F16 -179°; C2 on C3 axial; C4 on C3 equatorial; C15 on C14 equatorial	5.77
4	O1-C2-C3-C4 31°; C2-C3-C4-C5 -166°; C3-C4-C5-N6 -59°; N13-C14-C15-F16 47°; C2 on C3 axial; C4 on C3 equatorial; C15 on C14 equatorial	8.40
5	O1-C2-C3-C4 23°; C2-C3-C4-C5 172°; C3-C4-C5-N6 35°; N13-C14-C15-F16 50°; C2 on C3 axial; C4 on C3 equatorial; C15 on C14 equatorial	9.84

**CC(C)(C)[N@]1C[C@H]1CCl**

conformer	shape	energy above the lowest (kJ/mol)
1	C1-C2-N5-C6 41°; C6-C7-C8-Cl9 154°	0.00
2	C1-C2-N5-C6 156°; C6-C7-C8-Cl9 -89°	1.10
3	C1-C2-N5-C6 35°; C6-C7-C8-Cl9 26°	9.69